Electron affinities of radicals, computed (gas phase, 298.15 K, from a machine-learned potential, ±0.02 eV)

radical,anion,electron affinity (eV)
COC(=O)[CH]C(O)OC,COC(=O)[CH-]C(O)OC,2.159
COC(=O)CC([O])OC,COC(=O)CC([O-])OC,2.649
[CH2]S(=O)(=O)c1ccccc1N,[CH2-]S(=O)(=O)c1ccccc1N,2.380
CS(=O)(=O)c1ccccc1[NH],CS(=O)(=O)c1ccccc1[NH-],2.509
[CH2]C(=O)OCC(C#N)CO,[CH2-]C(=O)OCC(C#N)CO,2.597
CC(=O)OCC(C#N)C[O],CC(=O)OCC(C#N)C[O-],2.814